# Conformers (calculated, gas phase, atoms numbered as in the SMILES, hydrogens last, machine-learned potential, ±0.4 kJ/mol)

## O=S(=O)(Nc1ccoc1)c1cnsn1

conformer,shape,relative energy (kJ/mol)
1,O1-S2-N4-C5 171°; S2-N4-C5-C6 -108°; O1-S2-C10-C11 122°,0.00
2,O1-S2-N4-C5 -53°; S2-N4-C5-C6 67°; O1-S2-C10-C11 -15°,0.01
3,O1-S2-N4-C5 -53°; S2-N4-C5-C6 66°; O1-S2-C10-C11 -9°,0.10
4,O1-S2-N4-C5 -52°; S2-N4-C5-C6 57°; O1-S2-C10-C11 -142°,6.73

## CBC(F)F

conformer,shape,relative energy (kJ/mol)
1,C1-B2-C3-F4 -119°,0.00
2,C1-B2-C3-F4 -2°,0.36
3,C1-B2-C3-F4 -121°,0.82

## O=C(Cl)CCc1ccccc1

conformer,shape,relative energy (kJ/mol)
1,O1-C2-C4-C5 0°; C2-C4-C5-C6 180°; C4-C5-C6-C7 -89°,0.00
2,O1-C2-C4-C5 13°; C2-C4-C5-C6 74°; C4-C5-C6-C7 -100°,0.32
3,O1-C2-C4-C5 -116°; C2-C4-C5-C6 58°; C4-C5-C6-C7 -101°,1.59
4,O1-C2-C4-C5 -105°; C2-C4-C5-C6 -180°; C4-C5-C6-C7 -82°,2.65

## CS(=O)(=O)/C=C/CC(N)=O

conformer,shape,relative energy (kJ/mol)
1,C1-S2-C5-C6 113°; C5-C6-C7-C8 -112°; C6-C7-C8-N9 31°; C7-C8-N9-H18 179°,0.00
2,C1-S2-C5-C6 116°; C5-C6-C7-C8 -3°; C6-C7-C8-N9 -119°; C7-C8-N9-H18 178°,1.38
3,C1-S2-C5-C6 -104°; C5-C6-C7-C8 -119°; C6-C7-C8-N9 -163°; C7-C8-N9-H18 -177°,2.70
4,C1-S2-C5-C6 -112°; C5-C6-C7-C8 127°; C6-C7-C8-N9 -104°; C7-C8-N9-H18 171°,4.82
5,C1-S2-C5-C6 111°; C5-C6-C7-C8 -129°; C6-C7-C8-N9 115°; C7-C8-N9-H18 -173°,4.86